Tautomers, calculated (isolated molecules, 298.15 K, ±0.7 kcal/mol)

tautomer A,tautomer B,ΔH (A to B) (kcal/mol),ΔG (A to B) (kcal/mol)
CC(=O)OC(N=C(O)c1ccccc1)S(C)(=O)=O,CC(=O)OC(NC(=O)c1ccccc1)S(C)(=O)=O,-8.1,-8.0
C=C(O)OC(NC(=O)c1ccccc1)S(C)(=O)=O,CC(=O)OC(NC(=O)c1ccccc1)S(C)(=O)=O,-21.7,-22.8
C=C(O)OC(N=C(O)c1ccccc1)S(C)(=O)=O,CC(=O)OC(NC(=O)c1ccccc1)S(C)(=O)=O,-32.8,-34.0
CC(=O)OC(O)N=C(O)c1ccccc1,CC(=O)OC(O)NC(=O)c1ccccc1,-11.1,-11.6
C=C(O)OC(O)NC(=O)c1ccccc1,CC(=O)OC(O)NC(=O)c1ccccc1,-25.0,-25.8
C=C(O)OC(O)N=C(O)c1ccccc1,CC(=O)OC(O)NC(=O)c1ccccc1,-37.6,-38.8
CC(Br)N=C(O)c1ccccc1,CC(Br)NC(=O)c1ccccc1,-10.9,-11.3
CC(C)(C)C(Br)N=C(O)c1ccccc1,CC(C)(C)C(Br)NC(=O)c1ccccc1,-10.6,-10.9